## Enthalpies of isomers, computed (gas phase, 298.15 K)

### C5H9BrN2O (±0.19 kcal/mol)

isomer: relative enthalpy (kcal/mol)
- CN(/C=C/C(N)=O)CBr: 0.0
- CN(/C=C\C(N)=O)CBr: 4.8

### C12H15N3OS2 (±0.3 kcal/mol)

- CC(=O)N[C@@H]1[C@H](S)C[C@@H]1/N=C/c1ccc(S)cn1: 0.0
- CC(=O)N[C@@H]1[C@@H](S)C[C@H]1/N=C/c1ccc(S)cn1: 0.2
- CC(=O)N[C@@H]1[C@@H](S)C[C@H]1/N=C\c1ccc(S)cn1: 4.0
- CC(=O)N[C@@H]1[C@@H](/N=C\c2ccc(S)cn2)C[C@@H]1S: 5.2

### C6H12ClN (±0.4 kcal/mol)

- CN1CCCC[C@@H]1Cl: 0.0
- CCN1CC[C@@H](Cl)C1: 10.2
- CC1CCN(Cl)CC1: 23.9
- CC[C@@H]1CCN(Cl)C1: 28.5

### C15H20O3 (±0.8 kcal/mol)

- C=C[C@@H](OC(=O)CC(C)(C)C)Oc1ccccc1: 0.0
- COc1ccc(C[C@@H](OC(C)=O)C2CCC2)cc1: 8.6
- C=C[C@@H](OC/C=C\CCO)c1ccc(OC)cc1: 44.5
- C=C[C@@H](OC/C=C/COC)c1ccc(OC)cc1: 56.1